## Computed geometry (gas phase, Å, at the energy minimum)

### COC(=O)c1cccc(Br)c1S(=O)(=O)CC#CC1CCCCC1, C17H19BrO4S

Rotational constants (GHz): 0.338, 0.123, 0.114

42
COC(=O)c1cccc(Br)c1S(=O)(=O)CC#CC1CCCCC1 C17H19BrO4S
C 6.0697 1.8016 -0.2738
O 5.2250 0.8820 0.4343
C 3.9245 1.0931 0.2579
O 3.4552 2.0326 -0.3347
C 3.0986 0.0801 0.9947
C 3.1782 0.1107 2.3807
C 2.3584 -0.7113 3.1405
C 1.4617 -1.5612 2.5161
C 1.3873 -1.6134 1.1247
Br 0.1176 -2.8313 0.4480
C 2.2152 -0.7982 0.3441
S 2.3224 -0.8738 -1.4432
O 3.6708 -0.5185 -1.7786
O 1.7831 -2.1102 -1.9071
C 1.2702 0.4688 -1.9923
C -0.0737 0.3367 -1.4646
C -1.1510 0.1584 -0.9511
C -2.4609 -0.0827 -0.3508
C -3.2539 -1.1202 -1.1543
C -4.6111 -1.3815 -0.5116
C -5.4077 -0.0901 -0.3578
C -4.6188 0.9465 0.4352
C -3.2617 1.2166 -0.2043
H 7.0834 1.5090 -0.0287
H 5.8869 1.7112 -1.3411
H 5.8700 2.8205 0.0459
H 3.8792 0.7822 2.8547
H 2.4145 -0.6895 4.2192
H 0.8148 -2.2021 3.0955
H 1.3091 0.3918 -3.0804
H 1.7637 1.3850 -1.6695
H -2.2893 -0.4924 0.6515
H -2.6738 -2.0402 -1.2319
H -3.3906 -0.7397 -2.1704
H -4.4602 -1.8307 0.4748
H -5.1700 -2.1053 -1.1061
H -6.3637 -0.2902 0.1277
H -5.6324 0.3127 -1.3498
H -5.1834 1.8763 0.5148
H -4.4675 0.5793 1.4551
H -3.3998 1.6526 -1.1976
H -2.6901 1.9347 0.3843

### C[C@@H]1C[C@H](C(=O)CN(C)C)[C@@H](CCOC#Cc2ccccc2)[C@@H]1N, C20H28N2O2

Rotational constants (GHz): 0.373, 0.140, 0.115

52
C[C@@H]1C[C@H](C(=O)CN(C)C)[C@@H](CCOC#Cc2ccccc2)[C@@H]1N C20H28N2O2
C 2.8006 -1.5191 4.4214
C 1.8621 -1.3216 3.2456
C 2.5665 -1.0693 1.9158
C 1.4555 -0.5093 0.9911
C 2.0381 0.5977 0.1425
O 2.2899 1.6880 0.6140
C 2.4050 0.2802 -1.2962
N 1.3739 -0.4627 -1.9924
C 0.1886 0.3640 -2.1632
C 1.8618 -0.9141 -3.2837
C 0.3248 -0.0112 1.9345
C -0.9485 -0.8328 1.7491
C -2.1635 -0.2181 2.4085
O -2.4864 1.0801 1.8426
C -2.7504 1.0505 0.5707
C -2.9890 1.0398 -0.6130
C -3.1858 1.0330 -2.0288
C -3.6556 -0.1163 -2.6751
C -3.7979 -0.1372 -4.0562
C -3.4819 0.9880 -4.8115
C -3.0241 2.1373 -4.1749
C -2.8739 2.1623 -2.7946
C 0.9005 -0.1238 3.3548
N 1.5031 1.1519 3.7179
H 3.4782 -0.6712 4.5273
H 2.2483 -1.6335 5.3551
H 3.4130 -2.4102 4.2852
H 1.2412 -2.2186 3.1407
H 3.0375 -1.9620 1.5059
H 3.3460 -0.3178 2.0631
H 1.0850 -1.2938 0.3323
H 3.3109 -0.3340 -1.2595
H 2.6596 1.2291 -1.7907
H -0.2103 0.6641 -1.1936
H -0.5835 -0.2012 -2.6823
H 0.3998 1.2759 -2.7423
H 2.7273 -1.5602 -3.1455
H 2.1524 -0.0765 -3.9359
H 1.0812 -1.4822 -3.7862
H 0.0970 1.0358 1.7302
H -1.1600 -0.9562 0.6840
H -0.8188 -1.8392 2.1581
H -3.0393 -0.8586 2.2991
H -1.9987 -0.0040 3.4607
H -3.9015 -0.9884 -2.0857
H -4.1588 -1.0322 -4.5432
H -3.5956 0.9703 -5.8859
H -2.7805 3.0166 -4.7544
H -2.5107 3.0509 -2.2981
H 0.1175 -0.3417 4.0869
H 2.0301 1.5366 2.9419
H 2.1199 1.0649 4.5138

### OCSSC[C@@H]1CO1, C4H8O2S2

Rotational constants (GHz): 2.007, 1.175, 0.851

16
OCSSC[C@@H]1CO1 C4H8O2S2
O -0.4373 2.3349 -0.1790
C -1.6743 1.8065 -0.5177
S -1.6468 0.5493 -1.8433
S -1.1511 -1.1609 -0.8634
C 0.6642 -1.2309 -0.9382
C 1.3875 -0.9149 0.3438
C 0.7695 -0.9877 1.6654
O 1.0289 0.2798 1.0397
H 0.0572 1.6563 0.3029
H -2.1897 1.3510 0.3296
H -2.2840 2.6103 -0.9285
H 0.9826 -0.5539 -1.7301
H 0.9258 -2.2471 -1.2374
H 2.4611 -1.0633 0.2877
H 1.3858 -1.1886 2.5307
H -0.2795 -1.2408 1.7379

### CC(C)(C)c1csc(F)n1, C7H10FNS

Rotational constants (GHz): 2.180, 0.763, 0.644

20
CC(C)(C)c1csc(F)n1 C7H10FNS
C -1.0187 -1.3104 0.8534
C -0.6187 -0.0635 0.0731
C -1.1180 1.1842 0.8064
C -1.2349 -0.1112 -1.3274
C 0.8795 0.0220 -0.0616
C 1.8007 -0.8543 0.4250
S 3.3994 -0.3461 0.0238
C 2.6891 1.0064 -0.7670
F 3.4698 1.8927 -1.3557
N 1.4145 1.1011 -0.7539
H -0.6099 -1.2942 1.8642
H -0.6777 -2.2182 0.3542
H -2.1044 -1.3590 0.9319
H -0.6907 1.2416 1.8078
H -0.8410 2.0850 0.2619
H -2.2043 1.1510 0.8974
H -0.9560 0.7729 -1.8977
H -2.3223 -0.1509 -1.2534
H -0.8948 -0.9932 -1.8710
H 1.6385 -1.7559 0.9887